Bond dissociation enthalpies of CC(C)c1cc(CN)no1 (calculated, gas phase, 298.15 K, ±2 kJ/mol)

bond  radicals formed                              bond dissociation enthalpy (kJ/mol)
C-N   [CH2]c1cc(C(C)C)on1 + [NH2] (amino radical)  319.1
C-C   [CH3] (methyl radical) + C[CH]c1cc(CN)no1    320.0
C-H   CC(C)c1cc([CH]N)no1 + [H] (hydrogen atom)    350.8
C-H   C[C](C)c1cc(CN)no1 + [H] (hydrogen atom)     354.7
N-H   CC(C)c1cc(C[NH])no1 + [H] (hydrogen atom)    422.0
C-C   CC(C)c1c[c]no1 + [CH2]N                      423.7
C-H   [CH2]C(C)c1cc(CN)no1 + [H] (hydrogen atom)   428.6
C-C   C[CH]C (isopropyl radical) + NCc1c[c]on1     459.6
C-H   CC(C)c1[c]c(CN)no1 + [H] (hydrogen atom)     508.3